## Bond strengths of N#Cc1ccc(N)cc1 (computed, isolated molecules, 298.15 K, ±0.5 kcal/mol)

| bond | radicals formed | bond dissociation enthalpy (kcal/mol) |
| --- | --- | --- |
| C-C | [C]#N + Nc1cc[c]cc1 | 136.3 |
| C-H | N#Cc1[c]cc(N)cc1 + [H] | 114.3 |
| C-H | N#Cc1c[c]c(N)cc1 + [H] | 113.9 |
| C-N | N#Cc1cc[c]cc1 + [NH2] | 106.1 |
| N-H | N#Cc1ccc([NH])cc1 + [H] | 92.8 |